# Computed electron affinities of radicals (gas phase, 298.15 K, ±2 kJ/mol)

{"radical": "CS(=O)(=O)OCC[NH]", "anion": "CS(=O)(=O)OCC[NH-]", "electron_affinity_kj_per_mol": 160.8}
{"radical": "[CH2]S(=O)(=O)OCCN", "anion": "[CH2-]S(=O)(=O)OCCN", "electron_affinity_kj_per_mol": 241.2}
{"radical": "O=C[CH]N=CCC(=O)O", "anion": "O=C[CH-]N=CCC(=O)O", "electron_affinity_kj_per_mol": 273.7}
{"radical": "O=CCN=C[CH]C(=O)O", "anion": "O=CCN=C[CH-]C(=O)O", "electron_affinity_kj_per_mol": 279.9}
{"radical": "[O]CC(Cl)CCO", "anion": "[O-]CC(Cl)CCO", "electron_affinity_kj_per_mol": 291.8}
{"radical": "[O]C(=O)CC=NCC=O", "anion": "O=CCN=CCC(=O)[O-]", "electron_affinity_kj_per_mol": 375.4}